# Calculated conformers (isolated molecules, atoms numbered as in the SMILES, hydrogens last, ±0.1 kcal/mol)

## CO[C@@]1(O[C@@H]2CN2)C[C@@H](C(C)(C)C)S[C@@H]1B(O)OB(O)O

| conformer | shape | energy above the lowest (kcal/mol) |
| --- | --- | --- |
| 1 | C1-O2-C3-O4 68°; O2-C3-O4-C5 75°; C3-O4-C5-C6 168°; C8-C9-C10-C11 -64°; S14-C15-B16-O17 98°; hydrogen bond O17-H···O21 2.17 Å; hydrogen bond O20-H···N7 1.90 Å | 0.00 |
| 2 | C1-O2-C3-O4 62°; O2-C3-O4-C5 60°; C3-O4-C5-C6 169°; C8-C9-C10-C11 175°; S14-C15-B16-O17 145°; hydrogen bond O21-H···O4 1.83 Å | 6.22 |
| 3 | C1-O2-C3-O4 -56°; O2-C3-O4-C5 -53°; C3-O4-C5-C6 177°; C8-C9-C10-C11 179°; S14-C15-B16-O17 134° | 7.75 |
| 4 | C1-O2-C3-O4 -55°; O2-C3-O4-C5 -63°; C3-O4-C5-C6 -111°; C8-C9-C10-C11 178°; S14-C15-B16-O17 100°; hydrogen bond O20-H···O17 1.98 Å | 7.78 |
| 5 | C1-O2-C3-O4 63°; O2-C3-O4-C5 59°; C3-O4-C5-C6 164°; C8-C9-C10-C11 57°; S14-C15-B16-O17 -115°; hydrogen bond O17-H···O21 1.96 Å | 10.01 |

## CO[C@@]1(O[C@@H]2CN2)C[C@@H](C(C)(C)C)S[C@H]1B(O)OB(O)O

| conformer | shape | energy above the lowest (kcal/mol) |
| --- | --- | --- |
| 1 | C1-O2-C3-O4 -61°; O2-C3-O4-C5 -65°; C3-O4-C5-C6 -102°; C8-C9-C10-C11 -177°; S14-C15-B16-O17 31°; hydrogen bond O21-H···O2 1.78 Å | 0.00 |
| 2 | C1-O2-C3-O4 62°; O2-C3-O4-C5 61°; C3-O4-C5-C6 163°; C8-C9-C10-C11 -61°; S14-C15-B16-O17 -94°; hydrogen bond O20-H···O17 1.98 Å | 0.68 |
| 3 | C1-O2-C3-O4 -67°; O2-C3-O4-C5 -81°; C3-O4-C5-C6 133°; C8-C9-C10-C11 -177°; S14-C15-B16-O17 93° | 4.50 |
| 4 | C1-O2-C3-O4 64°; O2-C3-O4-C5 60°; C3-O4-C5-C6 163°; C8-C9-C10-C11 60°; S14-C15-B16-O17 89° | 6.08 |
| 5 | C1-O2-C3-O4 -117°; O2-C3-O4-C5 58°; C3-O4-C5-C6 156°; C8-C9-C10-C11 180°; S14-C15-B16-O17 -98° | 11.21 |

## CO[C@@]1(O[C@H]2CN2)C[C@@H](C(C)(C)C)S[C@H]1B(O)OB(O)O

| conformer | shape | energy above the lowest (kcal/mol) |
| --- | --- | --- |
| 1 | C1-O2-C3-O4 -52°; O2-C3-O4-C5 -63°; C3-O4-C5-C6 -168°; C8-C9-C10-C11 177°; S14-C15-B16-O17 -153°; hydrogen bond O17-H···N7 1.88 Å | 0.00 |
| 2 | C1-O2-C3-O4 55°; O2-C3-O4-C5 56°; C3-O4-C5-C6 -175°; C8-C9-C10-C11 60°; S14-C15-B16-O17 14° | 2.97 |
| 3 | C1-O2-C3-O4 56°; O2-C3-O4-C5 62°; C3-O4-C5-C6 112°; C8-C9-C10-C11 177°; S14-C15-B16-O17 113°; hydrogen bond O17-H···O2 1.96 Å | 3.20 |
| 4 | C1-O2-C3-O4 -68°; O2-C3-O4-C5 -48°; C3-O4-C5-C6 -155°; C8-C9-C10-C11 60°; S14-C15-B16-O17 -108° | 3.31 |
| 5 | C1-O2-C3-O4 -66°; O2-C3-O4-C5 173°; C3-O4-C5-C6 -159°; C8-C9-C10-C11 -178°; S14-C15-B16-O17 43° | 5.46 |

## CO[C@@]1(O[C@@H]2COCO2)CO[C@@H]([N+](=O)[O-])S1

| conformer | shape | energy above the lowest (kcal/mol) |
| --- | --- | --- |
| 1 | C1-O2-C3-O4 61°; O2-C3-O4-C5 53°; C3-O4-C5-C6 -174°; O11-C12-N13-O14 -167° | 0.00 |
| 2 | C1-O2-C3-O4 -64°; O2-C3-O4-C5 -56°; C3-O4-C5-C6 -153°; O11-C12-N13-O14 18° | 0.08 |
| 3 | C1-O2-C3-O4 -63°; O2-C3-O4-C5 -56°; C3-O4-C5-C6 -153°; O11-C12-N13-O14 19° | 0.92 |
| 4 | C1-O2-C3-O4 56°; O2-C3-O4-C5 -175°; C3-O4-C5-C6 -103°; O11-C12-N13-O14 19° | 2.48 |
| 5 | C1-O2-C3-O4 -70°; O2-C3-O4-C5 -48°; C3-O4-C5-C6 -153°; O11-C12-N13-O14 14° | 3.06 |

## COC1(OC=O)CCCC1

| conformer | shape | energy above the lowest (kcal/mol) |
| --- | --- | --- |
| 1 | C1-O2-C3-O4 -61°; O2-C3-O4-C5 178°; C3-O4-C5-O6 0° | 0.00 |
| 2 | C1-O2-C3-O4 61°; O2-C3-O4-C5 62°; C3-O4-C5-O6 1° | 1.09 |
| 3 | C1-O2-C3-O4 -78°; O2-C3-O4-C5 85°; C3-O4-C5-O6 -5° | 1.99 |
| 4 | C1-O2-C3-O4 -170°; O2-C3-O4-C5 68°; C3-O4-C5-O6 5° | 3.40 |
| 5 | C1-O2-C3-O4 -171°; O2-C3-O4-C5 -174°; C3-O4-C5-O6 0° | 4.20 |

## CO[C@@]1(OCBr)CC[C@@](SC)([N+](=O)[O-])[C@@](O)(C(F)(F)F)[C@@H]1C

| conformer | shape | energy above the lowest (kcal/mol) |
| --- | --- | --- |
| 1 | C1-O2-C3-O4 171°; O2-C3-O4-C5 52°; C3-O4-C5-Br6 99°; C8-C9-S10-C11 55°; C8-C9-N12-O13 46°; O2 on C3 equatorial; O4 on C3 axial; S10 on C9 equatorial; N12 on C9 axial; O16 on C15 axial; C17 on C15 equatorial; C22 on C21 equatorial; hydrogen bond O16-H···O4 1.89 Å | 0.00 |
| 2 | C1-O2-C3-O4 -70°; O2-C3-O4-C5 -40°; C3-O4-C5-Br6 120°; C8-C9-S10-C11 150°; C8-C9-N12-O13 -75°; O2 on C3 equatorial; O4 on C3 axial; S10 on C9 equatorial; N12 on C9 axial; O16 on C15 axial; C17 on C15 equatorial; C22 on C21 equatorial | 1.29 |
| 3 | C1-O2-C3-O4 169°; O2-C3-O4-C5 39°; C3-O4-C5-Br6 -100°; C8-C9-S10-C11 56°; C8-C9-N12-O13 46°; O2 on C3 equatorial; O4 on C3 axial; S10 on C9 equatorial; N12 on C9 axial; O16 on C15 axial; C17 on C15 equatorial; C22 on C21 equatorial; hydrogen bond O16-H···O4 1.87 Å | 2.39 |
| 4 | C1-O2-C3-O4 -70°; O2-C3-O4-C5 -31°; C3-O4-C5-Br6 -124°; C8-C9-S10-C11 57°; C8-C9-N12-O13 44°; O2 on C3 equatorial; O4 on C3 axial; S10 on C9 equatorial; N12 on C9 axial; O16 on C15 axial; C17 on C15 equatorial; C22 on C21 equatorial; hydrogen bond O16-H···O4 1.99 Å | 2.45 |
| 5 | C1-O2-C3-O4 -70°; O2-C3-O4-C5 -30°; C3-O4-C5-Br6 -125°; C8-C9-S10-C11 -42°; C8-C9-N12-O13 40°; O2 on C3 equatorial; O4 on C3 axial; S10 on C9 equatorial; N12 on C9 axial; O16 on C15 axial; C17 on C15 equatorial; C22 on C21 equatorial; hydrogen bond O16-H···O4 1.96 Å | 3.25 |